Computed conformers (isolated molecules, atoms numbered as in the SMILES, hydrogens last, machine-learned potential, ±0.004 eV)

CS(=O)(=O)[C@H]1NC[C@@H](O)[C@@H]1C=O:

| conformer | shape | relative energy (eV) |
| --- | --- | --- |
| 1 | C1-S2-C5-N6 162°; C7-C8-O9-H21 59°; C8-C10-C11-O12 -139°; hydrogen bond O9-H···O3 2.06 Å | 0.000 |
| 2 | C1-S2-C5-N6 58°; C7-C8-O9-H21 -175°; C8-C10-C11-O12 13° | 0.072 |
| 3 | C1-S2-C5-N6 167°; C7-C8-O9-H21 -75°; C8-C10-C11-O12 -140° | 0.098 |
| 4 | C1-S2-C5-N6 -53°; C7-C8-O9-H21 -69°; C8-C10-C11-O12 -1° | 0.109 |

CS(=O)(=O)[C@H]1NC[C@H](S)CN1/C=C/n1cccn1:

| conformer | shape | relative energy (eV) |
| --- | --- | --- |
| 1 | C1-S2-C5-N6 -116°; C7-C8-S9-H27 -52°; C10-N11-C12-C13 155°; C12-C13-N14-C15 177° | 0.000 |
| 2 | C1-S2-C5-N6 -96°; C7-C8-S9-H27 -52°; C10-N11-C12-C13 0°; C12-C13-N14-C15 -29° | 0.025 |
| 3 | C1-S2-C5-N6 174°; C7-C8-S9-H27 -62°; C10-N11-C12-C13 10°; C12-C13-N14-C15 179° | 0.057 |
| 4 | C1-S2-C5-N6 49°; C7-C8-S9-H27 -59°; C10-N11-C12-C13 -2°; C12-C13-N14-C15 -170° | 0.062 |
| 5 | C1-S2-C5-N6 -109°; C7-C8-S9-H27 -61°; C10-N11-C12-C13 -150°; C12-C13-N14-C15 174° | 0.083 |

CS(=O)(=O)[C@H]1NC[C@@H](S)CN1/C=C/n1cccn1:

| conformer | shape | relative energy (eV) |
| --- | --- | --- |
| 1 | C1-S2-C5-N6 160°; C7-C8-S9-H27 61°; C10-N11-C12-C13 0°; C12-C13-N14-C15 170° | 0.000 |
| 2 | C1-S2-C5-N6 158°; C7-C8-S9-H27 -79°; C10-N11-C12-C13 1°; C12-C13-N14-C15 169° | 0.066 |
| 3 | C1-S2-C5-N6 52°; C7-C8-S9-H27 61°; C10-N11-C12-C13 -3°; C12-C13-N14-C15 -169° | 0.075 |
| 4 | C1-S2-C5-N6 48°; C7-C8-S9-H27 61°; C10-N11-C12-C13 152°; C12-C13-N14-C15 167° | 0.100 |
| 5 | C1-S2-C5-N6 52°; C7-C8-S9-H27 -168°; C10-N11-C12-C13 -2°; C12-C13-N14-C15 -170° | 0.142 |

CS(=O)(=O)[C@H]1NC[C@@H](S)CN1/C=C\n1cccn1:

| conformer | shape | relative energy (eV) |
| --- | --- | --- |
| 1 | C1-S2-C5-N6 167°; C7-C8-S9-H27 61°; C10-N11-C12-C13 -171°; C12-C13-N14-C15 67° | 0.000 |
| 2 | C1-S2-C5-N6 161°; C7-C8-S9-H27 60°; C10-N11-C12-C13 172°; C12-C13-N14-C15 -144° | 0.042 |
| 3 | C1-S2-C5-N6 65°; C7-C8-S9-H27 -170°; C10-N11-C12-C13 178°; C12-C13-N14-C15 -107° | 0.047 |
| 4 | C1-S2-C5-N6 173°; C7-C8-S9-H27 60°; C10-N11-C12-C13 19°; C12-C13-N14-C15 -102° | 0.131 |
| 5 | C1-S2-C5-N6 68°; C7-C8-S9-H27 -168°; C10-N11-C12-C13 -155°; C12-C13-N14-C15 30° | 0.156 |

CS(=O)(=O)[C@H]1NC[C@H]2CCN(C(=O)Cc3nnon3)C[C@H]21:

| conformer | shape | relative energy (eV) |
| --- | --- | --- |
| 1 | C1-S2-C5-N6 151°; C10-N11-C12-O13 178°; N11-C12-C14-C15 -174°; C12-C14-C15-N16 78°; hydrogen bond N6-H···O3 2.30 Å | 0.000 |
| 2 | C1-S2-C5-N6 56°; C10-N11-C12-O13 -2°; N11-C12-C14-C15 -178°; C12-C14-C15-N16 76° | 0.039 |
| 3 | C1-S2-C5-N6 69°; C10-N11-C12-O13 2°; N11-C12-C14-C15 175°; C12-C14-C15-N16 -75° | 0.047 |
| 4 | C1-S2-C5-N6 54°; C10-N11-C12-O13 -175°; N11-C12-C14-C15 167°; C12-C14-C15-N16 -73° | 0.062 |

CS(=O)(=O)[C@H]1NC[C@H]2CCN(C(=O)Cc3nnon3)C[C@@H]21:

| conformer | shape | relative energy (eV) |
| --- | --- | --- |
| 1 | C1-S2-C5-N6 -51°; C10-N11-C12-O13 -1°; N11-C12-C14-C15 -99°; C12-C14-C15-N16 52° | 0.000 |
| 2 | C1-S2-C5-N6 -46°; C10-N11-C12-O13 -10°; N11-C12-C14-C15 -176°; C12-C14-C15-N16 76° | 0.046 |
| 3 | C1-S2-C5-N6 -56°; C10-N11-C12-O13 -3°; N11-C12-C14-C15 -82°; C12-C14-C15-N16 180° | 0.049 |
| 4 | C1-S2-C5-N6 76°; C10-N11-C12-O13 -9°; N11-C12-C14-C15 172°; C12-C14-C15-N16 -77° | 0.092 |
| 5 | C1-S2-C5-N6 -62°; C10-N11-C12-O13 163°; N11-C12-C14-C15 76°; C12-C14-C15-N16 51° | 0.115 |